Heats of reaction, computed (gas phase, 298.15 K, ±0.02 to 0.05 eV)

reaction: type; reaction enthalpy (eV); ΔG (eV)
NCc1ncc(C2CC2)cn1 + [H][H] ⇌ CCCc1cnc(CN)nc1: opening of the three-membered ring with hydrogen; -1.564; -1.240
NCc1ncc(C2CC2)cn1 + ClCl ⇌ NCc1ncc(C2CC2Cl)cn1 + Cl: chlorination of a saturated carbon; -1.172; -1.157
NCc1ncc(C2CC2)cn1 + C ⇌ CN + Cc1ncc(C2CC2)cn1: exchange of groups with methane; 0.183; 0.080
NCc1ncc(C2CC2)cn1 + [H][H] ⇌ CC(C)c1cnc(CN)nc1: opening of the three-membered ring with hydrogen; -1.598; -1.256
NCc1ncc(C2CC2)cn1 + O[N+](=O)[O-] ⇌ NCc1ncc(C2CC2)c([N+](=O)[O-])n1 + O: nitration of the aromatic ring with nitric acid; -1.144; -1.091
NCc1ncc(C2CC2)cn1 + ClCl ⇌ NCc1ncc(C2CC2)c(Cl)n1 + Cl: chlorination of the aromatic ring; -1.354; -1.331
NCc1ncc(C2CC2)cn1 + ClCl ⇌ NC(Cl)c1ncc(C2CC2)cn1 + Cl: chlorination of a saturated carbon; -1.489; -1.441
CC(=O)ON=Cc1ccc(Cl)cc1 + O[N+](=O)[O-] ⇌ CC(=O)ON=Cc1ccc(Cl)cc1[N+](=O)[O-] + O: nitration of the aromatic ring with nitric acid; -1.061; -0.990
CC(=O)ON=Cc1ccc(Cl)cc1 + ClCl ⇌ O=C(CCl)ON=Cc1ccc(Cl)cc1 + Cl: chlorination of a saturated carbon; -0.974; -0.903
CC(=O)ON=Cc1ccc(Cl)cc1 + O[N+](=O)[O-] ⇌ CC(=O)ON=Cc1ccc(Cl)c([N+](=O)[O-])c1 + O: nitration of the aromatic ring with nitric acid; -0.979; -0.913
CC(=O)ON=Cc1ccc(Cl)cc1 + [H][H] ⇌ CC(=O)ONCc1ccc(Cl)cc1: hydrogenation of the C=N bond; -0.753; -0.346
CC(=O)ON=Cc1ccc(Cl)cc1 + C ⇌ C=NOC(C)=O + Cc1ccc(Cl)cc1: exchange of groups with methane; 0.383; 0.289
CC(=O)ON=Cc1ccc(Cl)cc1 + ClCl ⇌ CC(=O)ON=Cc1ccc(Cl)cc1Cl + Cl: chlorination of the aromatic ring; -1.201; -1.178
CC(=O)ON=Cc1ccc(Cl)cc1 + ClCl ⇌ CC(=O)ON=Cc1ccc(Cl)c(Cl)c1 + Cl: chlorination of the aromatic ring; -1.167; -1.137
CC(=O)c1ncnn1C + NO ⇌ CC(=NO)c1ncnn1C + O: oxime formation; -0.478; -0.396
CC(=O)c1ncnn1C + O[N+](=O)[O-] ⇌ CC(=O)c1nc([N+](=O)[O-])nn1C + O: nitration of the aromatic ring with nitric acid; -0.944; -0.888
CC(=O)c1ncnn1C + ClCl ⇌ CC(=O)c1ncnn1CCl + Cl: chlorination of a saturated carbon; -1.119; -1.083
CC(=O)c1ncnn1C + [H][H] ⇌ CC(O)c1ncnn1C: hydrogenation of the C=O bond; -0.550; -0.167
CC(=O)c1ncnn1C + ClCl ⇌ CC(=O)c1nc(Cl)nn1C + Cl: chlorination of the aromatic ring; -1.153; -1.132
CC(=O)c1ncnn1C + ClCl ⇌ Cn1ncnc1C(=O)CCl + Cl: chlorination of a saturated carbon; -1.027; -1.000
CC(=O)c1ncnn1C + O ⇌ Cn1ncnc1C(C)(O)O: hydration of the carbonyl group; -0.132; 0.389
CC(=O)c1ncnn1C + C ⇌ CC=O + Cc1ncnn1C: exchange of groups with methane; 0.381; 0.261
C=CC(Br)OCC=CS + [H][H] ⇌ C=CC(Br)OCCCS: hydrogenation of the C=C bond; -1.238; -0.876
C=CC(Br)OCC=CS + Cl ⇌ C=CC(Br)OCC(Cl)CS: addition of hydrogen chloride to the C=C bond; -0.668; -0.201
C=CC(Br)OCC=CS + Br ⇌ CC(Br)C(Br)OCC=CS: addition of hydrogen bromide to the C=C bond; -0.805; -0.394
C=CC(Br)OCC=CS + ClCl ⇌ C=CC(Cl)(Br)OCC=CS + Cl: chlorination of a saturated carbon; -1.160; -1.157
C=CC(Br)OCC=CS + C ⇌ C=CC(Br)OCC + C=CS: exchange of groups with methane; 0.184; 0.045
C=CC(Br)OCC=CS + BrBr ⇌ SC=CCOC(Br)C(Br)CBr: addition of bromine to the C=C bond; -1.209; -0.701
C=CC(Br)OCC=CS + Cl ⇌ C=CC(Cl)OCC=CS + Br: exchange of bromine for chlorine; 0.104; 0.079
C=CC(Br)OCC=CS + C=CC=C ⇌ SC=CCOC(Br)C1CC=CCC1: Diels-Alder reaction with 1,3-butadiene; -1.793; -1.190
Sc1cccc2ccc(Cc3ccccc3)cc12 + O[N+](=O)[O-] ⇌ O=[N+]([O-])c1ccc(Cc2ccc3cccc(S)c3c2)cc1 + O: nitration of the aromatic ring with nitric acid; -1.327; -1.249
Sc1cccc2ccc(Cc3ccccc3)cc12 + ClCl ⇌ Sc1ccc(Cl)c2ccc(Cc3ccccc3)cc12 + Cl: chlorination of the aromatic ring; -1.256; -1.225
Sc1cccc2ccc(Cc3ccccc3)cc12 + ClCl ⇌ Sc1cccc2ccc(C(Cl)c3ccccc3)cc12 + Cl: chlorination of a saturated carbon; -1.204; -1.166
Sc1cccc2ccc(Cc3ccccc3)cc12 + C ⇌ Cc1ccc2cccc(S)c2c1 + Cc1ccccc1: exchange of groups with methane; 0.136; -0.027
Sc1cccc2ccc(Cc3ccccc3)cc12 + ClCl ⇌ Sc1cccc2c(Cl)cc(Cc3ccccc3)cc12 + Cl: chlorination of the aromatic ring; -1.249; -1.217
Sc1cccc2ccc(Cc3ccccc3)cc12 + O[N+](=O)[O-] ⇌ O=[N+]([O-])c1ccc(S)c2cc(Cc3ccccc3)ccc12 + O: nitration of the aromatic ring with nitric acid; -1.124; -1.051
CCNC(=O)OCN + ClCl ⇌ CC(Cl)NC(=O)OCN + Cl: chlorination of a saturated carbon; -1.408; -1.364
CCNC(=O)OCN + O ⇌ CCNC(=O)O + NCO: hydrolysis of the C(=O)-O bond; 0.135; 0.085
CCNC(=O)OCN + C ⇌ CC + CNC(=O)OCN: exchange of groups with methane; 0.175; 0.142
CCNC(=O)OCN + ClCl ⇌ CCNC(=O)OC(N)Cl + Cl: chlorination of a saturated carbon; -1.358; -1.320
CCNC(=O)OCN + O ⇌ CCN + NCOC(=O)O: hydrolysis of the C(=O)-N bond; 0.368; 0.333
CC(N)CCC=O + C ⇌ CCCC=O + CCN: exchange of groups with methane; 0.267; 0.150
CC(N)CCC=O + O ⇌ CC(N)CCC(O)O: hydration of the carbonyl group; -0.393; 0.145
CC(N)CCC=O + ClCl ⇌ NC(CCl)CCC=O + Cl: chlorination of a saturated carbon; -1.251; -1.244
CC(N)CCC=O + OO ⇌ CC(N)CCC(=O)O + O: oxidation of the C(=O)-H group with hydrogen peroxide; -3.850; -3.750
CC(N)CCC=O + CN ⇌ CN=CCCC(C)N + O: imine formation with methylamine; -0.160; -0.111
CC(N)CCC=O + [H][H] ⇌ CC(N)CCCO: hydrogenation of the C=O bond; -0.765; -0.351
CC(N)CCC=O + ClCl ⇌ CC(N)(Cl)CCC=O + Cl: chlorination of a saturated carbon; -1.617; -1.573
CC(N)CCC=O + CO ⇌ COC(O)CCC(C)N: addition of methanol to the carbonyl group; -0.654; -0.069
NC(=O)CSCCO + OO ⇌ NC(=O)CS(=O)CCO + O: oxidation of the sulfur atom with hydrogen peroxide; -2.327; -2.278
NC(=O)CSCCO + O ⇌ N + O=C(O)CSCCO: hydrolysis of the C(=O)-N bond; 0.129; 0.114
NC(=O)CSCCO + ClCl ⇌ NC(=O)C(Cl)SCCO + Cl: chlorination of a saturated carbon; -1.171; -1.153
NC(=O)CSCCO ⇌ NC(=O)CSCC=O + [H][H]: loss of hydrogen from the alcohol; 0.803; 0.407
NC(=O)CSCCO ⇌ C=CSCC(N)=O + O: loss of water; 0.449; -0.105
NC(=O)CSCCO + C ⇌ CC(N)=O + CSCCO: exchange of groups with methane; 0.186; -0.021
NC(=O)CSCCO + C ⇌ CCO + CSCC(N)=O: exchange of groups with methane; 0.212; 0.051
NC(=O)CSCCO + ClCl ⇌ NC(=O)CSC(Cl)CO + Cl: chlorination of a saturated carbon; -1.277; -1.266
O=C1OC(Br)CC1CO ⇌ O=CC1CC(Br)OC1=O + [H][H]: loss of hydrogen from the alcohol; 0.899; 0.506
O=C1OC(Br)CC1CO + C ⇌ CC1CC(Br)OC1=O + CO: exchange of groups with methane; 0.295; 0.199
O=C1OC(Br)CC1CO + N ⇌ NC1CC(CO)C(=O)O1 + Br: exchange of bromine for amino; -0.147; -0.106
O=C1OC(Br)CC1CO ⇌ O=C1OC=CC1CO + Br: loss of hydrogen bromide; 0.757; 0.297
O=C1OC(Br)CC1CO ⇌ C=C1CC(Br)OC1=O + O: loss of water; 0.449; -0.043
O=C1OC(Br)CC1CO + Cl ⇌ O=C1OC(Cl)CC1CO + Br: exchange of bromine for chlorine; 0.050; 0.050
O=C1OC(Br)CC1CO + ClCl ⇌ O=C1OC(Br)C(Cl)C1CO + Cl: chlorination of a saturated carbon; -1.156; -1.119
O=C1OC(Br)CC1CO + ClCl ⇌ O=C1OC(Br)CC1C(O)Cl + Cl: chlorination of a saturated carbon; -1.441; -1.391
CSC1NC1[N+](=O)[O-] + ClCl ⇌ O=[N+]([O-])C1NC1SCCl + Cl: chlorination of a saturated carbon; -1.167; -1.130
CSC1NC1[N+](=O)[O-] + 3 [H][H] ⇌ CSC1NC1N + 2 O: reduction of the nitro group with hydrogen; -4.675; -4.539
CSC1NC1[N+](=O)[O-] + OO ⇌ CS(=O)C1NC1[N+](=O)[O-] + O: oxidation of the sulfur atom with hydrogen peroxide; -2.230; -2.156
CSC1NC1[N+](=O)[O-] + ClCl ⇌ CSC1NC1(Cl)[N+](=O)[O-] + Cl: chlorination of a saturated carbon; -0.999; -0.969
CC(=O)c1cccc(CO)c1C(N)=O + ClCl ⇌ CC(=O)c1cc(Cl)cc(CO)c1C(N)=O + Cl: chlorination of the aromatic ring; -1.247; -1.225
CC(=O)c1cccc(CO)c1C(N)=O + [H][H] ⇌ CC(O)c1cccc(CO)c1C(N)=O: hydrogenation of the C=O bond; -0.670; -0.246
CC(=O)c1cccc(CO)c1C(N)=O + O[N+](=O)[O-] ⇌ CC(=O)c1ccc([N+](=O)[O-])c(CO)c1C(N)=O + O: nitration of the aromatic ring with nitric acid; -1.150; -1.063
CC(=O)c1cccc(CO)c1C(N)=O + O ⇌ CC(O)(O)c1cccc(CO)c1C(N)=O: hydration of the carbonyl group; -0.240; 0.324
CC(=O)c1cccc(CO)c1C(N)=O + C#N ⇌ CC(O)(C#N)c1cccc(CO)c1C(N)=O: addition of hydrogen cyanide to the carbonyl group; -0.350; 0.177
CC(=O)c1cccc(CO)c1C(N)=O + ClCl ⇌ NC(=O)c1c(CO)cccc1C(=O)CCl + Cl: chlorination of a saturated carbon; -1.067; -1.016
CC(=O)c1cccc(CO)c1C(N)=O + ClCl ⇌ CC(=O)c1cccc(C(O)Cl)c1C(N)=O + Cl: chlorination of a saturated carbon; -1.418; -1.376
CC(=O)c1cccc(CO)c1C(N)=O + C ⇌ CC=O + Cc1cccc(CO)c1C(N)=O: exchange of groups with methane; 0.359; 0.241
FC(F)(F)c1ncc(Cl)cn1 + O[N+](=O)[O-] ⇌ O=[N+]([O-])c1nc(C(F)(F)F)ncc1Cl + O: nitration of the aromatic ring with nitric acid; -0.861; -0.810
FC(F)(F)c1ncc(Cl)cn1 + C ⇌ Cc1ncc(Cl)cn1 + FC(F)F: exchange of groups with methane; -0.090; -0.192
FC(F)(F)c1ncc(Cl)cn1 + ClCl ⇌ FC(F)(F)c1ncc(Cl)c(Cl)n1 + Cl: chlorination of the aromatic ring; -1.228; -1.197